Proton affinities, computed (gas phase, 298.15 K, ±2 kJ/mol)

CSc1cscc1C=O:

ion formed	atom	proton affinity (kJ/mol)
C[SH+]c1cscc1C=O	S	860

CSCS(=O)(=O)NCC(=O)O:

ion formed	atom	proton affinity (kJ/mol)
CSCS(=O)(=[OH+])NCC(=O)O	O	841
CSCS(=O)(=O)NCC(O)=[OH+]	O	840
C[SH+]CS(=O)(=O)NCC(=O)O	S	815

N#Cc1ccc(C(O)CC=O)cc1:

ion formed	atom	proton affinity (kJ/mol)
[NH+]#Cc1ccc(C(O)CC=O)cc1	N	821
N#Cc1ccc(C([OH2+])CC=O)cc1	O	816
N#Cc1ccc(C(O)CC=[OH+])cc1	O	816

CC(=O)NC1CCC(Br)C1:

ion formed	atom	proton affinity (kJ/mol)
CC(=[OH+])NC1CCC(Br)C1	O	915